**Calculated bonds broken and formed (gas phase, 298.15 K, bond dissociation enthalpies in kJ/mol, machine-learned potential, ±1.9 kJ/mol)**

COC(CS)N=O + N (ammonia) -> CON + O=NCCS: ΔH 170.2 kJ/mol
  broken: O-C in COC(CS)N=O 241.5, N-H in N (ammonia) 448.6
  formed: O-N in CON 231.3, C-H in O=NCCS 288.6